Calculated positions (Å), relaxed positions (Å), forces (eV/Å, ±0.009) and work on the way back, half of force times distance (eV), distorted molecules. Atoms in the order of the SMILES, hydrogens last

# CC(=O)OC[C@@H](OC(C)=O)c1ccncc1

C1: at (3.796, 0.918, -0.993); relaxed (3.803, 0.976, -1.038); force (0.629, 3.224, -2.163); work (0.144)
C2: at (2.548, 0.382, -1.490); relaxed (2.465, 0.410, -1.390); force (-2.894, 4.983, 4.617); work (0.421)
O3: at (2.276, -0.646, -1.894); relaxed (2.260, -0.663, -1.894); force (-0.425, -5.082, -2.935); work (0.047)
O4: at (1.451, 1.258, -1.051); relaxed (1.471, 1.264, -1.044); force (1.756, -0.440, -0.748); work (0.014)
C5: at (0.150, 0.680, -1.210); relaxed (0.154, 0.737, -1.199); force (0.789, 2.390, -0.337); work (0.068)
C6: at (-0.191, -0.159, -0.045); relaxed (-0.187, -0.213, -0.063); force (0.619, -5.569, -1.817); work (0.168)
O7: at (-0.181, 0.410, 1.168); relaxed (-0.160, 0.518, 1.170); force (-0.753, 2.666, 2.378); work (0.138)
C8: at (1.020, 0.425, 1.890); relaxed (0.987, 0.464, 1.884); force (-10.369, 5.874, 3.275); work (0.276)
C9: at (0.869, 1.250, 3.118); relaxed (0.863, 1.277, 3.136); force (2.109, 2.053, 0.691); work (0.028)
O10: at (1.887, -0.127, 1.545); relaxed (1.957, -0.164, 1.553); force (11.262, -6.740, -3.897); work (0.503)
C11: at (-1.584, -0.786, -0.330); relaxed (-1.561, -0.782, -0.268); force (1.486, 0.632, 0.991); work (0.049)
C12: at (-2.655, -0.281, 0.354); relaxed (-2.688, -0.258, 0.353); force (-1.493, -0.078, -0.994); work (0.024)
C13: at (-3.902, -0.828, 0.005); relaxed (-3.929, -0.817, 0.064); force (-0.607, 1.741, 2.250); work (0.084)
N14: at (-4.097, -1.835, -0.812); relaxed (-4.113, -1.831, -0.783); force (-3.437, 1.249, 1.791); work (0.056)
C15: at (-3.044, -2.330, -1.305); relaxed (-3.021, -2.322, -1.376); force (0.522, -4.135, -4.348); work (0.144)
C16: at (-1.812, -1.856, -1.193); relaxed (-1.738, -1.839, -1.155); force (3.278, 1.765, 1.444); work (0.164)
H17: at (3.997, 0.889, 0.022); relaxed (3.942, 0.848, 0.035); force (-0.102, -1.118, 2.010); work (0.039)
H18: at (4.543, 0.491, -1.598); relaxed (4.577, 0.434, -1.571); force (1.332, -0.491, -0.293); work (0.033)
H19: at (3.829, 2.039, -1.126); relaxed (3.845, 2.037, -1.266); force (-0.181, -1.065, -0.409); work (0.028)
H20: at (0.127, 0.201, -2.193); relaxed (0.064, 0.217, -2.150); force (-0.491, -0.293, 0.436); work (0.022)
H21: at (-0.504, 1.570, -1.172); relaxed (-0.512, 1.597, -1.174); force (0.029, -0.404, -0.394); work (-0.005)
H22: at (0.597, -1.020, 0.036); relaxed (0.554, -1.008, -0.020); force (-1.378, 1.109, -0.680); work (0.055)
H23: at (0.505, 2.275, 2.805); relaxed (0.569, 2.294, 2.887); force (0.644, -1.056, 0.466); work (0.030)
H24: at (1.908, 1.314, 3.723); relaxed (1.811, 1.276, 3.661); force (-2.482, -0.110, -1.605); work (0.172)
H25: at (0.121, 0.862, 3.758); relaxed (0.088, 0.852, 3.769); force (-0.716, -0.524, 0.618); work (0.018)
H26: at (-2.632, 0.593, 0.976); relaxed (-2.606, 0.559, 1.054); force (0.245, -0.052, 0.334); work (0.017)
H27: at (-4.753, -0.383, 0.563); relaxed (-4.821, -0.428, 0.539); force (0.229, -0.540, -0.816); work (0.014)
H28: at (-3.193, -3.182, -2.027); relaxed (-3.182, -3.147, -2.058); force (0.110, 0.675, 0.871); work (-0.001)
H29: at (-0.932, -2.275, -1.610); relaxed (-0.891, -2.285, -1.660); force (0.288, -0.666, -0.738); work (0.028)

Sum of the work: 2.777 eV. Energy above the relaxed shape: 2.729 eV

# C#CCCC(=O)OC(=O)C[Si](C)(C)C

C1: at (1.574, -0.718, 3.531); relaxed (1.556, -0.723, 3.513); force (-0.054, -0.057, 0.075); work (0.000)
C2: at (2.284, -0.083, 2.830); relaxed (2.285, -0.080, 2.800); force (1.587, 1.595, -2.697); work (0.044)
C3: at (3.097, 0.682, 1.828); relaxed (3.121, 0.697, 1.887); force (-0.052, 2.083, 3.921); work (0.131)
C4: at (2.406, 1.092, 0.594); relaxed (2.356, 1.082, 0.621); force (-3.524, -1.714, -0.996); work (0.083)
C5: at (1.222, 2.093, 0.927); relaxed (1.274, 2.084, 0.946); force (2.758, -0.933, 1.461); work (0.090)
O6: at (1.385, 2.887, 1.805); relaxed (1.364, 2.922, 1.788); force (0.013, 0.668, 0.348); work (0.009)
O7: at (0.041, 1.936, 0.389); relaxed (0.059, 1.956, 0.284); force (-0.740, -0.451, -2.854); work (0.139)
C8: at (0.064, 1.587, -1.067); relaxed (0.020, 1.585, -1.040); force (-8.068, -0.434, 4.880); work (0.244)
O9: at (0.956, 1.588, -1.743); relaxed (0.988, 1.624, -1.751); force (6.070, 0.390, -3.696); work (0.119)
C10: at (-1.355, 1.150, -1.397); relaxed (-1.337, 1.125, -1.414); force (0.965, -0.227, -1.646); work (0.026)
Si11: at (-1.542, -0.770, -1.061); relaxed (-1.563, -0.732, -1.064); force (-1.009, 1.820, -0.028); work (0.045)
C12: at (-1.454, -1.021, 0.775); relaxed (-1.402, -1.043, 0.765); force (4.772, -2.762, -1.214); work (0.161)
C13: at (-3.284, -1.103, -1.655); relaxed (-3.271, -1.184, -1.659); force (1.447, -1.946, -0.603); work (0.089)
C14: at (-0.290, -1.681, -2.080); relaxed (-0.260, -1.666, -2.013); force (2.534, -1.257, 3.723); work (0.153)
H15: at (0.963, -1.223, 4.160); relaxed (0.925, -1.282, 4.158); force (-1.339, -1.171, 1.447); work (0.059)
H16: at (3.431, 1.628, 2.425); relaxed (3.472, 1.597, 2.390); force (-0.453, -1.431, -1.177); work (0.033)
H17: at (3.978, 0.143, 1.651); relaxed (3.995, 0.109, 1.609); force (1.237, -0.831, -0.532); work (0.036)
H18: at (1.942, 0.109, 0.134); relaxed (1.933, 0.202, 0.144); force (0.949, 2.020, 0.454); work (0.092)
H19: at (3.041, 1.581, -0.103); relaxed (3.023, 1.549, -0.103); force (0.619, 0.148, -0.632); work (-0.008)
H20: at (-1.475, 1.335, -2.521); relaxed (-1.481, 1.293, -2.480); force (0.074, -0.366, 1.492); work (0.038)
H21: at (-2.139, 1.687, -0.871); relaxed (-2.091, 1.671, -0.846); force (0.232, 0.035, 0.225); work (0.008)
H22: at (-1.557, -2.115, 0.952); relaxed (-1.616, -2.090, 0.988); force (-0.390, 0.639, 0.126); work (0.022)
H23: at (-0.358, -0.853, 1.155); relaxed (-0.399, -0.825, 1.135); force (-1.745, -0.078, -0.734); work (0.042)
H24: at (-2.033, -0.459, 1.379); relaxed (-2.102, -0.429, 1.332); force (-2.195, 1.708, 1.715); work (0.061)
H25: at (-3.430, -2.190, -1.513); relaxed (-3.469, -2.243, -1.489); force (-0.005, 0.202, -0.174); work (-0.007)
H26: at (-4.092, -0.669, -1.146); relaxed (-4.037, -0.613, -1.132); force (-0.887, 1.043, 0.602); work (0.009)
H27: at (-3.312, -0.942, -2.729); relaxed (-3.382, -0.991, -2.726); force (-0.312, 0.189, -0.067); work (0.006)
H28: at (-0.375, -1.576, -3.095); relaxed (-0.376, -1.520, -3.088); force (-0.167, 0.687, -2.527); work (0.010)
H29: at (0.821, -1.367, -1.723); relaxed (0.743, -1.334, -1.744); force (-2.497, -0.741, -0.947); work (0.095)
H30: at (-0.379, -2.799, -1.905); relaxed (-0.326, -2.736, -1.811); force (0.183, 1.172, 0.055); work (0.044)

Sum of the work: 1.872 eV. Energy above the relaxed shape: 1.896 eV